# Acidities (computed, gas phase, 298.15 K, machine-learned potential, ±2 kJ/mol)

## Cn1nnnc1S

{"ion_formed": "Cn1nnnc1[S-]", "atom": "S", "deprotonation_enthalpy_kj_per_mol": 1342.0}

## FC#CC1CCCCC2CCNC2(C(F)F)N1

{"ion_formed": "FC#CC1CCCCC2CCNC2(C(F)F)[N-]1", "atom": "N", "deprotonation_enthalpy_kj_per_mol": 1553.8}